Conformers (computed, gas phase, atoms numbered as in the SMILES, hydrogens last, machine-learned potential, ±0.4 kJ/mol)

C[C@H](c1c[nH]cn1)C(F)F

conformer: shape | ΔE (kJ/mol)
- 1: C1-C2-C3-C4 -5°; C1-C2-C8-F9 55° | 0.0
- 2: C1-C2-C3-C4 121°; C1-C2-C8-F9 -58° | 0.0
- 3: C1-C2-C3-C4 -141°; C1-C2-C8-F9 -175° | 4.9

18
C[C@H](c1c[nH]cn1)C(F)F conformer 1, 0.0 kJ/mol
C -0.7566 -1.5636 -1.0624
C -0.4200 -0.9456 0.2868
C -0.1659 0.5251 0.2123
C -0.1037 1.3383 -0.8848
N 0.1706 2.5932 -0.3938
C 0.2650 2.4867 0.9556
N 0.0675 1.2559 1.3592
C 0.7757 -1.6257 0.9228
F 1.8428 -1.6101 0.0773
F 0.4892 -2.9361 1.1639
H 0.0530 -1.4061 -1.7729
H -0.9164 -2.6342 -0.9622
H -1.6638 -1.1163 -1.4643
H -1.2453 -1.1103 0.9839
H -0.2225 1.1478 -1.9349
H 0.2774 3.4316 -0.9333
H 0.4745 3.3315 1.5882
H 1.0786 -1.1621 1.8585

18
C[C@H](c1c[nH]cn1)C(F)F conformer 2, 0.0 kJ/mol
C -1.6785 1.1217 0.5110
C -1.0298 -0.2025 0.1151
C 0.4590 -0.1309 0.2091
C 1.3134 -0.8916 0.9554
N 2.5715 -0.4158 0.6696
C 2.4259 0.5923 -0.2270
N 1.1667 0.7958 -0.5285
C -1.4204 -0.5740 -1.2988
F -2.7763 -0.6516 -1.4065
F -0.9376 -1.8057 -1.6137
H -1.3094 1.9235 -0.1268
H -2.7607 1.0664 0.4225
H -1.4213 1.3657 1.5396
H -1.3906 -1.0079 0.7578
H 1.1450 -1.7057 1.6354
H 3.4357 -0.7526 1.0498
H 3.2643 1.1382 -0.6228
H -1.0568 0.1349 -2.0412

18
C[C@H](c1c[nH]cn1)C(F)F conformer 3, 4.9 kJ/mol
C -0.0788 1.4225 -1.5281
C -0.3574 0.0139 -1.0100
C -0.2860 -0.0338 0.4892
C 0.2223 -1.0010 1.3161
N 0.0255 -0.5319 2.5931
C -0.5865 0.6739 2.4901
N -0.7886 1.0092 1.2400
C 0.6180 -0.9574 -1.6272
F 0.3224 -2.2411 -1.2709
F 0.5365 -0.9110 -2.9829
H 0.9383 1.7266 -1.2772
H -0.7594 2.1242 -1.0561
H -0.2017 1.4657 -2.6072
H -1.3527 -0.3001 -1.3363
H 0.6689 -1.9572 1.1204
H 0.2830 -0.9994 3.4420
H -0.8576 1.2610 3.3499
H 1.6538 -0.7642 -1.3449

FC(F)c1ccc(-c2ccc(C(F)(F)F)cc2)s1

- 1: F1-C2-C4-C5 -128°; C6-C7-C8-C9 -29°; C10-C11-C12-F13 -161° | 0.0
- 2: F1-C2-C4-C5 -114°; C6-C7-C8-C9 154°; C10-C11-C12-F13 -99° | 2.4

NC[C@H]1C[C@H]1B(O)O

- 1: H9-N1-C2-C3 66°; N1-C2-C3-C4 -151°; C4-C5-B6-O7 -158°; C5-B6-O7-H17 0°; C5-B6-O8-H18 180° | 0.0
- 2: H9-N1-C2-C3 63°; N1-C2-C3-C4 -149°; C4-C5-B6-O7 26°; C5-B6-O7-H17 180°; C5-B6-O8-H18 0° | 0.8
- 3: H9-N1-C2-C3 58°; N1-C2-C3-C4 85°; C4-C5-B6-O7 -160°; C5-B6-O7-H17 -1°; C5-B6-O8-H18 180° | 1.7

18
NC[C@H]1C[C@H]1B(O)O conformer 1, 0.0 kJ/mol
N 1.2612 -1.8119 -0.6020
C 1.2223 -0.3961 -0.9725
C 1.1058 0.4543 0.2590
C 0.4317 1.7758 0.2077
C -0.2398 0.6392 0.9639
B -1.5527 0.0095 0.4320
O -2.4232 -0.6813 1.2361
O -1.8891 0.1206 -0.8864
H 0.3743 -2.0804 -0.1937
H 1.3816 -2.3859 -1.4262
H 2.1634 -0.1590 -1.4714
H 0.4111 -0.1456 -1.6609
H 1.9426 0.3620 0.9381
H 0.8392 2.5894 0.7880
H -0.0324 2.0595 -0.7262
H -0.1435 0.7022 2.0415
H -2.1314 -0.7324 2.1457
H -2.7211 -0.3199 -1.0725

18
NC[C@H]1C[C@H]1B(O)O conformer 2, 0.8 kJ/mol
N 1.0682 0.0608 2.1013
C -0.2930 0.2376 1.6027
C -0.7346 -0.7454 0.5469
C -1.7021 -0.3485 -0.5079
C -0.2577 -0.6315 -0.8992
B 0.6593 0.5184 -1.3911
O 0.4213 1.8039 -1.0012
O 1.7291 0.3102 -2.2230
H 1.7303 0.1964 1.3475
H 1.2003 -0.8872 2.4300
H -0.3789 1.2506 1.2155
H -0.9722 0.1623 2.4536
H -0.8114 -1.7684 0.8964
H -2.0040 0.6889 -0.5332
H -2.4527 -1.0561 -0.8249
H -0.1086 -1.5946 -1.3739
H 1.0625 2.4109 -1.3772
H 1.8443 -0.6085 -2.4624

18
NC[C@H]1C[C@H]1B(O)O conformer 3, 1.7 kJ/mol
N 1.0142 -1.8279 -1.8336
C 0.8751 -1.0720 -0.5912
C 0.4404 0.3604 -0.7775
C -1.0013 0.7058 -0.8932
C -0.2310 1.1542 0.3396
B -0.5505 0.5322 1.7261
O -0.2094 1.1387 2.9069
O -1.2095 -0.6592 1.8088
H 1.6854 -1.3772 -2.4424
H 0.1333 -1.8277 -2.3323
H 1.8357 -1.1014 -0.0738
H 0.1576 -1.5895 0.0430
H 1.1138 0.9488 -1.3901
H -1.7152 -0.0910 -0.7371
H -1.3019 1.4659 -1.5979
H 0.0433 2.2027 0.3403
H 0.2562 1.9649 2.7830
H -1.3362 -0.9278 2.7213